**Computed conformers of O=C(O)[C@H]1N[C@@H]1OCC(F)(F)F (isolated molecules, atoms numbered as in the SMILES, hydrogens last, ±0.4 kJ/mol)**

conformer: shape | ΔE (kJ/mol)
- 1: O1-C2-O3-H13 -1°; O1-C2-C4-N5 -20°; N5-C6-O7-C8 70°; C6-O7-C8-C9 179°; O7-C8-C9-F10 60° | 0.0
- 2: O1-C2-O3-H13 -1°; O1-C2-C4-N5 -20°; N5-C6-O7-C8 -175°; C6-O7-C8-C9 76°; O7-C8-C9-F10 171° | 4.1
- 3: O1-C2-O3-H13 0°; O1-C2-C4-N5 -18°; N5-C6-O7-C8 -149°; C6-O7-C8-C9 -88°; O7-C8-C9-F10 62° | 4.5
- 4: O1-C2-O3-H13 0°; O1-C2-C4-N5 -20°; N5-C6-O7-C8 99°; C6-O7-C8-C9 -74°; O7-C8-C9-F10 -50° | 5.6
- 5: O1-C2-O3-H13 0°; O1-C2-C4-N5 -19°; N5-C6-O7-C8 -156°; C6-O7-C8-C9 175°; O7-C8-C9-F10 60° | 6.3